# Computed interaction energies (isolated molecules, molecules kept rigid in the shapes that they have in contact, zero with the same shapes far apart, ±0.4 kJ/mol)

## [SiH3]/C=C/C1CC1 and N-methylacetamide (CNC(C)=O), Si···N

| distance (Å) | interaction energy (kJ/mol) |
| --- | --- |
| 3.45 | -14 |
| 3.65 | -22 |
| 3.85 | -23 |
| 4.05 | -22 |
| 4.25 | -20 |
| 4.55 | -16 |
| 4.85 | -12 |
| 5.35 | -8 |
| 5.85 | -5 |
| 6.85 | -2 |
| 7.85 | -1 |
| 9.85 | 0 |

## N#C[C@@H]1O[C@@H]1[SiH3] and dimethylamine (CNC), C···N

| distance (Å) | interaction energy (kJ/mol) |
| --- | --- |
| 2.79 | -9 |
| 2.99 | -21 |
| 3.19 | -23 |
| 3.39 | -22 |
| 3.59 | -19 |
| 3.89 | -15 |
| 4.19 | -11 |
| 4.69 | -7 |
| 5.19 | -5 |
| 6.19 | -2 |
| 7.19 | -1 |
| 9.19 | 0 |

## N-methylacetamide (CNC(C)=O) and fluoroform (FC(F)F), O···C

| distance (Å) | interaction energy (kJ/mol) |
| --- | --- |
| 2.59 | -11 |
| 2.79 | -23 |
| 2.99 | -26 |
| 3.19 | -24 |
| 3.39 | -21 |
| 3.69 | -17 |
| 3.99 | -13 |
| 4.49 | -8 |
| 4.99 | -6 |
| 5.99 | -3 |
| 6.99 | -2 |
| 8.99 | -1 |